# Electron affinities of radicals, computed (isolated molecules, 298.15 K, ±2 kJ/mol)

radical	anion	electron affinity (kJ/mol)
COC(=O)[C](C)C[N+](=O)[O-]	COC(=O)[C-](C)C[N+](=O)[O-]	215.9
[CH2]C(=O)Nc1oc(C)cc1C(=O)O	[CH2-]C(=O)Nc1oc(C)cc1C(=O)O	261.0
C#Cc1ccc(C([NH])=O)o1	C#Cc1ccc(C([NH-])=O)o1	307.9
CC(=O)[N]c1oc(C)cc1C(=O)O	CC(=O)[N-]c1oc(C)cc1C(=O)O	309.0
[C]#Cc1ccc(C(N)=O)o1	[C-]#Cc1ccc(C(N)=O)o1	334.9
CC(=O)Nc1oc(C)cc1C([O])=O	CC(=O)Nc1oc(C)cc1C(=O)[O-]	389.6